## Effects of one substituent, calculated (gas phase, 298.15 K, from a machine-learned potential, ±3 kJ/mol)

### Bond dissociation enthalpy

substituent: molecule, product, bond dissociation enthalpy (kJ/mol)
- phenyl: c1ccc(-c2cccc(-c3ccccc3)c2)cc1, [c]1ccc(-c2ccccc2)cc1-c1ccccc1 + [H], 472.2
- H: c1ccc(-c2ccccc2)cc1, [c]1ccccc1-c1ccccc1 + [H], 470.8
- methoxycarbonyl: COC(=O)c1cccc(-c2ccccc2)c1, COC(=O)c1cc[c]c(-c2ccccc2)c1 + [H], 471.2
- isopropyl: CC(C)c1cccc(-c2ccccc2)c1, CC(C)c1cc[c]c(-c2ccccc2)c1 + [H], 471.9
- vinyl: C=Cc1cccc(-c2ccccc2)c1, C=Cc1cc[c]c(-c2ccccc2)c1 + [H], 472.3
- acetamido: CC(=O)Nc1cccc(-c2ccccc2)c1, CC(=O)Nc1cc[c]c(-c2ccccc2)c1 + [H], 473.4
- aminomethyl: NCc1cccc(-c2ccccc2)c1, NCc1cc[c]c(-c2ccccc2)c1 + [H], 471.6
- ethynyl: C#Cc1cccc(-c2ccccc2)c1, C#Cc1cc[c]c(-c2ccccc2)c1 + [H], 472.1
- cyclopropyl: c1ccc(-c2cccc(C3CC3)c2)cc1, [c]1ccc(C2CC2)cc1-c1ccccc1 + [H], 472.6
- trifluoromethyl: FC(F)(F)c1cccc(-c2ccccc2)c1, FC(F)(F)c1cc[c]c(-c2ccccc2)c1 + [H], 472.5
- hydroxymethyl: OCc1cccc(-c2ccccc2)c1, OCc1cc[c]c(-c2ccccc2)c1 + [H], 471.6
- trifluoromethoxy: FC(F)(F)Oc1cccc(-c2ccccc2)c1, FC(F)(F)Oc1cc[c]c(-c2ccccc2)c1 + [H], 474.0
- carboxy: O=C(O)c1cccc(-c2ccccc2)c1, O=C(O)c1cc[c]c(-c2ccccc2)c1 + [H], 471.3

- tert-butyl: CC(CS)CC(C)(C)C, C[CH]CS + [CH2]C(C)(C)C, 355.2
- hydroxymethyl: CC(CS)CCO, C[CH]CS + [CH2]CO, 363.0
- benzyl: CC(CS)CCc1ccccc1, C[CH]CS + [CH2]Cc1ccccc1, 365.6
- ethyl: CCCC(C)CS, [CH2]CC + C[CH]CS, 360.7
- hydroxy: CC(CO)CS, C[CH]CS + [CH2]O, 353.6
- phenyl: CC(CS)Cc1ccccc1, C[CH]CS + [CH2]c1ccccc1, 317.7
- cyclopropyl: CC(CS)CC1CC1, C[CH]CS + [CH2]C1CC1, 352.7
- vinyl: C=CCC(C)CS, [CH2]C=C + C[CH]CS, 305.1
- acetamido: CC(=O)NCC(C)CS, [CH2]NC(C)=O + C[CH]CS, 347.0
- chloro: CC(CS)CCl, C[CH]CS + [CH2]Cl, 364.4
- carbamoyl: CC(CS)CC(N)=O, C[CH]CS + [CH2]C(N)=O, 355.7
- acetoxy: CC(=O)OCC(C)CS, [CH2]OC(C)=O + C[CH]CS, 366.0
- nitro: CC(CS)C[N+](=O)[O-], C[CH]CS + [CH2][N+](=O)[O-], 372.7
- formyl: CC(CS)CC=O, C[CH]CS + [CH2]C=O, 338.0
- aminomethyl: CC(CS)CCN, C[CH]CS + [CH2]CN, 363.2
- carboxy: CC(CS)CC(=O)O, C[CH]CS + [CH2]C(=O)O, 351.9
- methylsulfonyl: CC(CS)CS(C)(=O)=O, C[CH]CS + [CH2]S(C)(=O)=O, 378.8
- fluoro: CC(CF)CS, C[CH]CS + [CH2]F, 375.7
- trifluoromethyl: CC(CS)CC(F)(F)F, C[CH]CS + [CH2]C(F)(F)F, 376.4
- H: CC(C)CS, [CH3] + C[CH]CS, 365.3
- amino: CC(CN)CS, C[CH]CS + [CH2]N, 336.8
- dimethylamino: CC(CS)CN(C)C, C[CH]CS + [CH2]N(C)C, 334.1
- acetyl: CC(=O)CC(C)CS, [CH2]C(C)=O + C[CH]CS, 343.9
- methoxy: COCC(C)CS, [CH2]OC + C[CH]CS, 354.6
- methyl: CCC(C)CS, [CH2]C + C[CH]CS, 359.5
- methoxycarbonyl: COC(=O)CC(C)CS, [CH2]C(=O)OC + C[CH]CS, 351.7
- methylthio: CSCC(C)CS, [CH2]SC + C[CH]CS, 335.2
- isopropyl: CC(C)CC(C)CS, [CH2]C(C)C + C[CH]CS, 361.6
- mercapto: CC(CS)CS, C[CH]CS + [CH2]S, 341.4
- cyano: CC(CS)CC#N, C[CH]CS + [CH2]C#N, 342.2
- ethynyl: C#CCC(C)CS, C#C[CH2] + C[CH]CS, 323.1
- bromo: CC(CS)CBr, C[CH]CS + [CH2]Br, 370.2

### Deprotonation enthalpy

substituent: molecule, product, deprotonation enthalpy (kJ/mol)
- dihydroxyboryl: O=C(CB(O)O)c1ccc([N+](=O)[O-])cc1, O=C([CH-]B(O)O)c1ccc([N+](=O)[O-])cc1, 1383.1
- acetoxy: CC(=O)OCC(=O)c1ccc([N+](=O)[O-])cc1, CC(=O)O[CH-]C(=O)c1ccc([N+](=O)[O-])cc1, 1428.1
- H: CC(=O)c1ccc([N+](=O)[O-])cc1, [CH2-]C(=O)c1ccc([N+](=O)[O-])cc1, 1466.2
- carboxy: O=C(O)CC(=O)c1ccc([N+](=O)[O-])cc1, O=C(O)[CH-]C(=O)c1ccc([N+](=O)[O-])cc1, 1326.2
- isopropenyl: C=C(C)CC(=O)c1ccc([N+](=O)[O-])cc1, C=C(C)[CH-]C(=O)c1ccc([N+](=O)[O-])cc1, 1416.0
- cyclobutyl: O=C(CC1CCC1)c1ccc([N+](=O)[O-])cc1, O=C([CH-]C1CCC1)c1ccc([N+](=O)[O-])cc1, 1448.5